Relaxed molecules, calculated positions (Å). Atoms in the order of the SMILES, hydrogens last

atom x y z
N1 -3.519 0.161 -1.059
C2 -2.788 -0.363 -0.049
O3 -3.215 -0.556 1.073
C4 -1.343 -0.663 -0.379
N5 -0.953 -0.602 -1.793
C6 0.051 0.328 -1.585
O7 0.912 0.752 -2.306
C8 -0.355 0.514 -0.114
C9 0.727 0.268 0.908
C10 1.960 1.201 0.920
C11 2.822 -0.032 1.273
C12 1.692 -0.927 0.718
H13 -3.096 0.344 -1.949
H14 -4.458 0.459 -0.869
H15 -1.049 -1.577 0.135
H16 -0.967 -1.339 -2.480
H17 -0.864 1.462 0.062
H18 0.275 0.224 1.901
H19 1.950 2.039 1.614
H20 2.178 1.557 -0.086
H21 2.925 -0.149 2.351
H22 3.801 -0.112 0.808
H23 1.464 -1.853 1.244
H24 1.854 -1.139 -0.339

SMILES: NC(=O)[C@H]1NC(=O)[C@@H]1C1CCC1

atom x y z
N1 2.777 0.911 -0.697
C2 1.362 0.831 -0.989
C3 0.753 -0.351 -0.287
O4 1.386 -1.285 0.137
N5 -0.668 -0.312 -0.258
C6 -1.213 -0.549 0.861
C7 -2.710 -0.566 0.952
F8 -3.115 0.426 1.784
F9 -3.103 -1.739 1.501
H10 3.163 -0.022 -0.640
H11 3.268 1.418 -1.417
H12 1.108 0.698 -2.048
H13 0.841 1.732 -0.660
H14 -0.659 -0.749 1.779
H15 -3.187 -0.440 -0.017

SMILES: NCC(=O)/N=C/C(F)F

atom x y z
C1 -1.642 3.075 -0.336
C2 -0.569 2.024 -0.367
O3 0.234 1.865 0.519
C4 -0.558 1.147 -1.610
O5 0.446 0.153 -1.540
C6 0.184 -0.797 -0.638
O7 -0.856 -0.937 -0.052
O8 1.261 -1.570 -0.534
C9 1.151 -2.617 0.441
C10 1.425 -2.052 1.816
Cl11 1.375 -3.385 2.997
H12 -1.487 3.731 0.515
H13 -1.643 3.653 -1.260
H14 -2.616 2.591 -0.250
H15 -0.315 1.756 -2.479
H16 -1.543 0.702 -1.749
H17 1.907 -3.345 0.165
H18 0.163 -3.066 0.396
H19 0.671 -1.326 2.100
H20 2.413 -1.605 1.865

SMILES: CC(=O)COC(=O)OCCCl

atom x y z
C1 -1.277 -0.002 -1.749
P2 0.551 -0.152 -1.830
C3 0.699 -1.074 -3.414
C4 0.785 -1.550 -0.692
C5 2.187 -1.922 -0.253
C6 1.226 -1.346 0.739
C7 1.458 0.040 1.296
C8 0.181 0.801 1.550
C9 -0.849 0.246 2.311
C10 -2.036 0.938 2.516
C11 -2.212 2.204 1.962
C12 -1.190 2.769 1.209
C13 -0.005 2.070 1.004
H14 -1.767 -0.967 -1.891
H15 -1.566 0.408 -0.781
H16 -1.618 0.683 -2.525
H17 0.056 -1.956 -3.430
H18 1.733 -1.386 -3.555
H19 0.424 -0.421 -4.241
H20 0.115 -2.389 -0.852
H21 2.436 -2.971 -0.196
H22 2.991 -1.277 -0.582
H23 0.797 -2.052 1.440
H24 2.074 0.610 0.600
H25 2.029 -0.049 2.225
H26 -0.725 -0.738 2.746
H27 -2.824 0.492 3.106
H28 -3.137 2.741 2.118
H29 -1.318 3.750 0.773
H30 0.779 2.504 0.399

SMILES: CP(C)[C@H]1C[C@H]1Cc1ccccc1

atom x y z
C1 0.628 0.001 -2.512
C2 0.993 -0.667 -1.196
C3 1.097 0.305 -0.029
C4 -0.210 1.051 0.254
C5 -1.445 0.198 0.368
C6 -1.530 -0.877 1.258
C7 -2.695 -1.629 1.353
C8 -3.799 -1.322 0.565
C9 -3.727 -0.256 -0.324
C10 -2.558 0.492 -0.419
O11 2.021 1.349 -0.270
C12 3.339 0.932 -0.578
O13 1.526 -0.492 1.058
C14 1.732 0.195 2.280
H15 -0.384 0.404 -2.484
H16 0.670 -0.719 -3.327
H17 1.309 0.819 -2.742
H18 1.947 -1.189 -1.278
H19 0.252 -1.421 -0.928
H20 -0.064 1.640 1.161
H21 -0.343 1.771 -0.552
H22 -0.674 -1.139 1.863
H23 -2.740 -2.458 2.045
H24 -4.703 -1.908 0.641
H25 -4.577 -0.006 -0.943
H26 -2.509 1.321 -1.114
H27 3.964 1.817 -0.501
H28 3.690 0.175 0.124
H29 3.408 0.537 -1.593
H30 2.263 1.134 2.124
H31 2.333 -0.462 2.902
H32 0.788 0.400 2.792

SMILES: CCC(Cc1ccccc1)(OC)OC

atom x y z
O1 1.903 -0.801 -1.598
C2 1.248 0.445 -1.737
C3 -0.260 0.335 -1.530
C4 -0.627 0.031 -0.100
C5 -0.809 -1.205 0.385
C6 -0.651 -2.474 -0.373
Cl7 0.748 -3.402 0.294
C8 -0.736 1.230 0.773
C9 -0.666 1.165 2.269
C10 0.487 1.745 1.502
H11 1.775 -1.127 -0.703
H12 1.451 0.772 -2.755
H13 1.667 1.188 -1.054
H14 -0.646 -0.419 -2.215
H15 -0.716 1.288 -1.812
H16 -1.074 -1.325 1.427
H17 -0.433 -2.327 -1.424
H18 -1.509 -3.129 -0.254
H19 -1.374 2.007 0.370
H20 -1.298 1.843 2.823
H21 -0.513 0.205 2.736
H22 0.650 2.811 1.536
H23 1.381 1.143 1.438

SMILES: OCC/C(=C\CCl)C1CC1

atom x y z
C1 -2.222 -3.852 0.955
C2 -1.695 -2.788 1.155
C3 -1.061 -1.504 1.409
C4 -0.490 -0.867 0.153
O5 -0.559 -1.388 -0.934
C6 0.181 0.463 0.302
Cl7 0.241 1.171 1.883
C8 0.717 1.080 -0.765
C9 1.392 2.357 -0.769
C10 1.893 2.887 -1.893
H11 -2.683 -4.789 0.767
H12 -0.254 -1.609 2.137
H13 -1.770 -0.805 1.858
H14 0.620 0.544 -1.702
H15 1.484 2.885 0.171
H16 2.395 3.843 -1.887
H17 1.809 2.371 -2.840

SMILES: C#CCC(=O)/C(Cl)=C/C=C

atom x y z
C1 -1.080 -1.932 1.197
C2 -0.627 -1.583 -0.006
C3 -0.673 -0.192 -0.564
C4 -1.603 -0.166 -1.777
O5 -1.785 1.130 -2.319
C6 0.728 0.291 -0.948
C7 1.662 0.386 0.249
Cl8 3.308 0.831 -0.350
C9 1.230 1.406 1.248
C10 0.993 1.120 2.526
H11 -1.033 -2.954 1.543
H12 -1.508 -1.196 1.867
H13 -0.197 -2.343 -0.652
H14 -1.090 0.481 0.189
H15 -1.233 -0.860 -2.541
H16 -2.592 -0.505 -1.473
H17 -1.005 1.367 -2.823
H18 0.671 1.281 -1.408
H19 1.164 -0.390 -1.683
H20 1.778 -0.582 0.728
H21 1.102 2.415 0.871
H22 0.668 1.883 3.219
H23 1.122 0.116 2.907

SMILES: C=C[C@H](CO)C[C@@H](Cl)C=C